Vibrations (calculated, gas phase, harmonic)

O=C(O)C(=C(O)O)c1nn[nH]n1, C4H4N4O4

Harmonic vibrations (cm^-1): 92, 112, 153, 187, 201, 294, 388, 391, 429, 466, 485, 580, 669, 674, 713, 747, 766, 768, 812, 821, 1008, 1021, 1056, 1107, 1123, 1184, 1194, 1269, 1306, 1334, 1368, 1412, 1454, 1494, 1560, 1573, 1677, 1748, 2903, 3395, 3621, 3658
Zero-point energy: 282.4 kJ/mol
Entropy at 298.15 K (vibrations below 60 cm^-1 counted as 60): 396.3 J/(mol K)
Rotational constants (GHz): 1.547, 0.829, 0.540

O=C(O)/C(=N\[C@H]1CC[C@H](F)C1)C(F)(F)c1ncno1, C10H10F3N3O3

Harmonic vibrations (cm^-1): 21, 22, 45, 52, 61, 64, 81, 145, 151, 182, 191, 209, 275, 296, 336, 365, 372, 397, 417, 445, 487, 542, 560, 623, 648, 650, 661, 746, 758, 778, 807, 853, 862, 868, 915, 920, 922, 925, 947, 968, 973, 1019, 1039, 1041, 1090, 1101, 1142, 1160, 1184, 1200, 1208, 1219, 1233, 1262, 1275, 1285, 1318, 1335, 1350, 1352, 1364, 1388, 1398, 1400, 1468, 1480, 1495, 1521, 1642, 1718, 1809, 3059, 3070, 3076, 3092, 3108, 3125, 3131, 3140, 3278, 3756
Zero-point energy: 549.5 kJ/mol
Entropy at 298.15 K (vibrations below 60 cm^-1 counted as 60): 562.4 J/(mol K)
Rotational constants (GHz): 0.487, 0.300, 0.214

O=C(O)/C(=N\[C@H]1CC[C@@H](F)C1)C(F)(F)c1ncno1, C10H10F3N3O3

Harmonic vibrations (cm^-1): 23, 25, 45, 52, 59, 67, 86, 128, 164, 185, 209, 210, 267, 294, 330, 369, 380, 398, 425, 449, 493, 536, 562, 582, 638, 650, 653, 708, 746, 775, 811, 827, 849, 889, 912, 922, 923, 944, 970, 975, 1002, 1014, 1026, 1064, 1101, 1125, 1145, 1164, 1186, 1199, 1204, 1214, 1248, 1263, 1279, 1295, 1315, 1326, 1351, 1357, 1360, 1387, 1399, 1414, 1477, 1484, 1507, 1520, 1636, 1719, 1807, 3048, 3052, 3069, 3077, 3102, 3124, 3130, 3137, 3278, 3756
Zero-point energy: 549.7 kJ/mol
Entropy at 298.15 K (vibrations below 60 cm^-1 counted as 60): 561.9 J/(mol K)
Rotational constants (GHz): 0.474, 0.295, 0.211